# Conformers, calculated (isolated molecules, atoms numbered as in the SMILES, hydrogens last, ±0.004 eV)

## NS(=O)(=O)[C@@H]1C[C@](Cl)(C(F)F)[C@H](C(=O)O)CS1

conformer: shape, ΔE (eV)
1: H18-N1-S2-O3 41°; N1-S2-C5-C6 62°; C6-C7-C9-F10 64°; C7-C12-C13-O14 -4°; C12-C13-O15-H25 180°; S2 on C5 equatorial; Cl8 on C7 axial; C9 on C7 equatorial; C13 on C12 axial, 0.000
2: H18-N1-S2-O3 7°; N1-S2-C5-C6 -173°; C6-C7-C9-F10 -177°; C7-C12-C13-O14 178°; C12-C13-O15-H25 -178°; S2 on C5 equatorial; Cl8 on C7 axial; C9 on C7 equatorial; C13 on C12 axial, 0.092
3: H18-N1-S2-O3 -140°; N1-S2-C5-C6 60°; C6-C7-C9-F10 63°; C7-C12-C13-O14 178°; C12-C13-O15-H25 -179°; S2 on C5 equatorial; Cl8 on C7 axial; C9 on C7 equatorial; C13 on C12 axial, 0.104
4: H18-N1-S2-O3 -11°; N1-S2-C5-C6 57°; C6-C7-C9-F10 -67°; C7-C12-C13-O14 -50°; C12-C13-O15-H25 177°; S2 on C5 equatorial; Cl8 on C7 axial; C9 on C7 equatorial; C13 on C12 axial, 0.147
5: H18-N1-S2-O3 145°; N1-S2-C5-C6 -179°; C6-C7-C9-F10 -62°; C7-C12-C13-O14 -108°; C12-C13-O15-H25 -180°, 0.189

## C[S@@](=O)C[C@H](O)[N+](=O)[O-]

1: C1-S2-C4-C5 -167°; S2-C4-C5-O6 61°; C4-C5-O6-H16 -39°; C4-C5-N7-O8 -73°; hydrogen bond O6-H···O3 1.87 Å, 0.000
2: C1-S2-C4-C5 -52°; S2-C4-C5-O6 -41°; C4-C5-O6-H16 -2°; C4-C5-N7-O8 95°; hydrogen bond O6-H···O3 1.84 Å, 0.091
3: C1-S2-C4-C5 -169°; S2-C4-C5-O6 -70°; C4-C5-O6-H16 -170°; C4-C5-N7-O8 145°, 0.099
4: C1-S2-C4-C5 -170°; S2-C4-C5-O6 -66°; C4-C5-O6-H16 -79°; C4-C5-N7-O8 97°, 0.117

16
C[S@@](=O)C[C@H](O)[N+](=O)[O-] conformer 1, 0.000 eV
C 1.4991 -2.0128 -0.1292
S 0.6747 -0.6925 0.7546
O 1.7022 0.3568 1.0154
C -0.2728 -0.0740 -0.6610
C -0.8816 1.2869 -0.3345
O 0.0177 2.2617 -0.0402
N -1.8659 1.0510 0.8297
O -2.9010 0.4729 0.5285
O -1.5350 1.4050 1.9414
H 2.0763 -1.5829 -0.9450
H 0.7550 -2.7192 -0.4931
H 2.1578 -2.5009 0.5843
H -1.0512 -0.7958 -0.9040
H 0.4170 0.0515 -1.4952
H -1.5307 1.6163 -1.1414
H 0.7384 1.8759 0.4896

16
C[S@@](=O)C[C@H](O)[N+](=O)[O-] conformer 2, 0.091 eV
C -1.4707 -0.7585 -1.4836
S 0.2964 -1.0709 -1.4535
O 0.9508 0.0576 -2.1785
C 0.6078 -0.7339 0.2954
C 0.0785 0.6149 0.7673
O 0.2557 1.6537 -0.0965
N 0.8278 0.8765 2.0858
O 1.8331 1.5510 2.0525
O 0.3567 0.3175 3.0673
H -1.9656 -1.4451 -0.7983
H -1.7959 -0.9542 -2.5018
H -1.6612 0.2800 -1.2240
H 0.2028 -1.5458 0.8973
H 1.6972 -0.7513 0.3581
H -0.9571 0.5531 1.0979
H 0.7436 1.3553 -0.8854

16
C[S@@](=O)C[C@H](O)[N+](=O)[O-] conformer 3, 0.099 eV
C 1.8158 -0.4715 1.9652
S 1.3895 0.6430 0.6248
O 2.2488 0.2861 -0.5289
C -0.2155 -0.1344 0.2766
C -0.7224 0.4307 -1.0239
O -1.0772 1.7467 -0.8486
N -1.9391 -0.3682 -1.5090
O -2.8032 0.2714 -2.0847
O -1.9298 -1.5740 -1.3485
H 1.8234 -1.4914 1.5864
H 1.0986 -0.3529 2.7759
H 2.8091 -0.1880 2.3027
H -0.0515 -1.2048 0.1815
H -0.9090 0.0897 1.0869
H 0.0106 0.2760 -1.8212
H -1.5482 2.0415 -1.6351

16
C[S@@](=O)C[C@H](O)[N+](=O)[O-] conformer 4, 0.117 eV
C -1.6949 -0.8772 -1.8640
S -1.3961 -0.8817 -0.0934
O -0.8664 -2.2190 0.2556
C 0.0599 0.1996 -0.1769
C 0.7166 0.2073 1.1933
O -0.0406 0.7913 2.1802
N 2.0213 0.9745 1.0243
O 1.9983 2.1581 1.3279
O 2.9641 0.3726 0.5501
H -0.8155 -1.2689 -2.3711
H -1.9260 0.1353 -2.1914
H -2.5485 -1.5273 -2.0368
H 0.7408 -0.2204 -0.9177
H -0.2541 1.2058 -0.4595
H 0.9964 -0.7983 1.4942
H 0.0447 1.7484 2.0852